Bonds broken and formed, calculated (isolated molecules, 298.15 K, bond dissociation enthalpies in kcal/mol, machine-learned potential, ±0.6 kcal/mol):

ON=Cc1nccnn1 + methane (C) → CC=NO + c1cnncn1: ΔH 4.8 kcal/mol
  broken: C-C in ON=Cc1nccnn1 108.4, C-H in methane (C) 104.7
  formed: C-C in CC=NO 98.0, C-H in c1cnncn1 110.3

NCCC(=O)ON=Cc1ccc(N)cc1 + chloromethane (CCl) → Cc1ccc(N)cc1 + NCCC(=O)ON=CCl: ΔH 5.8 kcal/mol
  broken: C-C in NCCC(=O)ON=Cc1ccc(N)cc1 114.6, C-Cl in chloromethane (CCl) 83.6
  formed: C-C in Cc1ccc(N)cc1 103.5, C-Cl in NCCC(=O)ON=CCl 88.9

CNC(=O)C(N)c1ccc(OC)cc1 + hydrogen bromide (Br) → COc1ccc(Br)cc1 + CNC(=O)CN: ΔH 8.2 kcal/mol
  broken: C-C in CNC(=O)C(N)c1ccc(OC)cc1 87.2, Br-H in hydrogen bromide (Br) 87.2
  formed: C-Br in COc1ccc(Br)cc1 82.8, C-H in CNC(=O)CN 83.4

CC(C)OC(=O)CBr + methane (C) → CCC(C)OC(=O)CBr + hydrogen ([H][H]): ΔH 12.4 kcal/mol
  broken: C-H in CC(C)OC(=O)CBr 103.1, C-H in methane (C) 104.7
  formed: C-C in CCC(C)OC(=O)CBr 91.3, H-H in hydrogen ([H][H]) 104.1

CC(=O)Nc1ccc2cccc(CO)c2c1 + ammonia (N) → acetamide (CC(N)=O) + Nc1ccc2cccc(CO)c2c1: ΔH 1.0 kcal/mol
  broken: C-N in CC(=O)Nc1ccc2cccc(CO)c2c1 81.7, N-H in ammonia (N) 107.2
  formed: C-N in acetamide (CC(N)=O) 98.0, N-H in Nc1ccc2cccc(CO)c2c1 89.9